Conformers, calculated (isolated molecules, atoms numbered as in the SMILES, hydrogens last, machine-learned potential, ±0.1 kcal/mol)

**COOC(=O)CC=O**

conformer: shape | ΔE (kcal/mol)
1: C1-O2-O3-C4 92°; O2-O3-C4-O5 -6°; O3-C4-C6-C7 137°; C4-C6-C7-O8 -141° | 0.00
2: C1-O2-O3-C4 -88°; O2-O3-C4-O5 1°; O3-C4-C6-C7 -85°; C4-C6-C7-O8 2° | 0.02
3: C1-O2-O3-C4 -91°; O2-O3-C4-O5 4°; O3-C4-C6-C7 134°; C4-C6-C7-O8 -145° | 0.18
4: C1-O2-O3-C4 130°; O2-O3-C4-O5 -179°; O3-C4-C6-C7 -73°; C4-C6-C7-O8 -4° | 0.63
5: C1-O2-O3-C4 -91°; O2-O3-C4-O5 5°; O3-C4-C6-C7 33°; C4-C6-C7-O8 -134° | 1.21

**COOC(=O)CF**

1: C1-O2-O3-C4 -92°; O2-O3-C4-O5 5°; O3-C4-C6-F7 -3° | 0.00
2: C1-O2-O3-C4 -133°; O2-O3-C4-O5 -179°; O3-C4-C6-F7 -179° | 0.97
3: C1-O2-O3-C4 -120°; O2-O3-C4-O5 -171°; O3-C4-C6-F7 60° | 1.95
4: C1-O2-O3-C4 -138°; O2-O3-C4-O5 175°; O3-C4-C6-F7 -61° | 3.65

**COOC(=O)COC(F)(F)F**

1: C1-O2-O3-C4 91°; O2-O3-C4-O5 -8°; O3-C4-C6-O7 163°; C4-C6-O7-C8 -91°; C6-O7-C8-F9 -68° | 0.00
2: C1-O2-O3-C4 93°; O2-O3-C4-O5 -3°; O3-C4-C6-O7 22°; C4-C6-O7-C8 87°; C6-O7-C8-F9 -174° | 0.13
3: C1-O2-O3-C4 -90°; O2-O3-C4-O5 5°; O3-C4-C6-O7 175°; C4-C6-O7-C8 -93°; C6-O7-C8-F9 -67° | 0.47
4: C1-O2-O3-C4 -91°; O2-O3-C4-O5 8°; O3-C4-C6-O7 -165°; C4-C6-O7-C8 176°; C6-O7-C8-F9 58° | 0.52
5: C1-O2-O3-C4 94°; O2-O3-C4-O5 -4°; O3-C4-C6-O7 17°; C4-C6-O7-C8 180°; C6-O7-C8-F9 -60° | 0.75